**Conformers of C=C(/C=C/c1ccc(F)cc1)CC#N, computed (gas phase, atoms numbered as in the SMILES, hydrogens last, from a machine-learned potential, ±0.004 eV)**

conformer	shape	energy above the lowest (eV)
1	C1-C2-C3-C4 179°; C3-C4-C5-C6 -3°; C1-C2-C12-C13 0°	0.000
2	C1-C2-C3-C4 180°; C3-C4-C5-C6 13°; C1-C2-C12-C13 115°	0.025
3	C1-C2-C3-C4 35°; C3-C4-C5-C6 -165°; C1-C2-C12-C13 1°	0.121
4	C1-C2-C3-C4 35°; C3-C4-C5-C6 -167°; C1-C2-C12-C13 123°	0.130
5	C1-C2-C3-C4 -34°; C3-C4-C5-C6 168°; C1-C2-C12-C13 123°	0.152